# Calculated bonds broken and formed (gas phase, 298.15 K, bond dissociation enthalpies in kcal/mol, ±0.5 kcal/mol)

N#CCNC(=O)NCC(=O)O + hydrogen chloride, Cl -> O=C(O)CNCl + N#CCNC=O: ΔH 45.3 kcal/mol
  broken: N-C in N#CCNC(=O)NCC(=O)O 96.4, Cl-H in hydrogen chloride, Cl 103.0
  formed: N-Cl in O=C(O)CNCl 58.9, C-H in N#CCNC=O 95.2

CC#CC1=NCCO1 + chlorine, ClCl -> ClC1=NCCO1 + CC#CCl: ΔH -9.8 kcal/mol
  broken: C-C in CC#CC1=NCCO1 138.9, Cl-Cl in chlorine, ClCl 57.8
  formed: C-Cl in ClC1=NCCO1 96.8, C-Cl in CC#CCl 109.7

CC(CCCO)OC(=O)CBr + hydrogen sulfide, S -> OCCS + CC(C)OC(=O)CBr: ΔH 3.1 kcal/mol
  broken: C-C in CC(CCCO)OC(=O)CBr 91.8, S-H in hydrogen sulfide, S 90.9
  formed: C-S in OCCS 76.5, C-H in CC(C)OC(=O)CBr 103.1

OC1CCCC1O + methane, C -> methanol, CO + hydroxycyclopentane, OC1CCCC1: ΔH 10.3 kcal/mol
  broken: O-C in OC1CCCC1O 94.4, C-H in methane, C 104.7
  formed: O-C in methanol, CO 91.8, C-H in hydroxycyclopentane, OC1CCCC1 97.0